**Bond dissociation enthalpies (calculated, isolated molecules, 298.15 K, some bonds left out, ±0.02 eV)**

[C-]#[N+]Cc1ccccc1

bond,radicals formed,bond dissociation enthalpy (eV)
C-H,[C-]#[N+][CH]c1ccccc1 + [H],3.544
C-C,[C-]#[N+][CH2] + [c]1ccccc1,4.149
C-H,[C-]#[N+]Cc1c[c]ccc1 + [H],4.901
C-H,[C-]#[N+]Cc1cc[c]cc1 + [H],4.903
C-H,[C-]#[N+]Cc1[c]cccc1 + [H],4.906

CC(F)C[N+](=O)[O-]

bond,radicals formed,bond dissociation enthalpy (eV)
C-N,[CH2]C(C)F + O=[N+][O-],2.633
C-C,C[CH]F + [CH2][N+](=O)[O-],3.902
C-C,[CH3] + O=[N+]([O-])C[CH]F,4.013
C-H,C[C](F)C[N+](=O)[O-] + [H],4.232
C-H,CC(F)[CH][N+](=O)[O-] + [H],4.283
C-H,[CH2]C(F)C[N+](=O)[O-] + [H],4.507
C-F,C[CH]C[N+](=O)[O-] + [F],4.878

C=Cc1nc(Br)co1

bond,radicals formed,bond dissociation enthalpy (eV)
C-Br,C=Cc1n[c]co1 + [Br],3.698
C-H,C=[C]c1nc(Br)co1 + [H],4.668
C-H,[CH]=Cc1nc(Br)co1 + [H],4.894
C-H,C=Cc1nc(Br)[c]o1 + [H],5.330
C-C,[CH]=C + Brc1co[c]n1,5.480

S=CC1CC1

bond,radicals formed,bond dissociation enthalpy (eV)
C-H,S=[C]C1CC1 + [H],3.931
C-H,S=C[C]1CC1 + [H],3.971
C-C,[CH]=S + [CH]1CC1,4.216
C-H,S=CC1[CH]C1 + [H],4.720

COC1(F)SC1[N+](=O)[O-]

bond,radicals formed,bond dissociation enthalpy (eV)
C-O,C[O] + O=[N+]([O-])C1S[C]1F,4.152
C-H,[CH2]OC1(F)SC1[N+](=O)[O-] + [H],4.377
C-F,CO[C]1SC1[N+](=O)[O-] + [F],4.889

Nc1ccc(CO)nc1

bond,radicals formed,bond dissociation enthalpy (eV)
C-H,Nc1ccc([CH]O)nc1 + [H],3.463
C-O,[CH2]c1ccc(N)cn1 + [OH],3.620
N-H,[NH]c1ccc(CO)nc1 + [H],3.942
C-C,Nc1cc[c]nc1 + [CH2]O,4.268
C-N,[NH2] + OCc1cc[c]cn1,4.537
O-H,Nc1ccc(C[O])nc1 + [H],4.602
C-H,Nc1[c]nc(CO)cc1 + [H],4.674
C-H,Nc1[c]cc(CO)nc1 + [H],4.889
C-H,Nc1c[c]c(CO)nc1 + [H],4.896

C#CCC(=O)CC1CO1

bond,radicals formed,bond dissociation enthalpy (eV)
C-C,C#C[CH2] + O=[C]CC1CO1,3.124
C-C,C#CC[C]=O + [CH2]C1CO1,3.569
C-H,C#C[CH]C(=O)CC1CO1 + [H],3.721
C-C,C#CCC([CH2])=O + [CH]1CO1,3.879
C-H,C#CCC(=O)[CH]C1CO1 + [H],3.914
C-H,C#CCC(=O)C[C]1CO1 + [H],4.430
C-H,C#CCC(=O)CC1[CH]O1 + [H],4.519
C-C,[C]#C + [CH2]C(=O)CC1CO1,5.102
C-H,[C]#CCC(=O)CC1CO1 + [H],5.790